**Isomers of C7H13NO2, computed (isolated molecules, 298.15 K, machine-learned potential, ±0.02 eV)**

isomer: enthalpy above the lowest of these (eV)
- CC(=O)O[C@@H]1CC[C@@H](N)C1: 0.000
- COCC(=C=O)CN(C)C: 2.444
- O=[N+]([O-])C1CCCCCC1: 2.860